# Conformers (calculated, isolated molecules, atoms numbered as in the SMILES, hydrogens last, machine-learned potential, ±0.4 kJ/mol)

## C(COc1nnsn1)CO[C@@H]1CS[C@@H]2CCC[C@H]2C1

conformer  shape                                                                                                                                                        ΔE (kJ/mol)
1          C9-C1-C2-O3 54°; C1-C2-O3-C4 77°; C2-O3-C4-N5 -175°; C2-C1-C9-O10 55°; C1-C9-O10-C11 -173°; O10 on C11 axial; C15 on C14 equatorial; C17 on C18 equatorial   0.0
2          C9-C1-C2-O3 172°; C1-C2-O3-C4 82°; C2-O3-C4-N5 -179°; C2-C1-C9-O10 60°; C1-C9-O10-C11 178°; O10 on C11 axial; C15 on C14 equatorial; C17 on C18 equatorial   9.4
3          C9-C1-C2-O3 -67°; C1-C2-O3-C4 97°; C2-O3-C4-N5 -177°; C2-C1-C9-O10 178°; C1-C9-O10-C11 170°; O10 on C11 axial; C15 on C14 equatorial; C17 on C18 equatorial  13.1
4          C9-C1-C2-O3 167°; C1-C2-O3-C4 81°; C2-O3-C4-N5 -2°; C2-C1-C9-O10 58°; C1-C9-O10-C11 178°; O10 on C11 axial; C15 on C14 equatorial; C17 on C18 equatorial     13.7
5          C9-C1-C2-O3 -64°; C1-C2-O3-C4 -80°; C2-O3-C4-N5 -2°; C2-C1-C9-O10 -63°; C1-C9-O10-C11 -88°; O10 on C11 axial; C15 on C14 equatorial; C17 on C18 equatorial   15.6

## C(COc1nnsn1)CO[C@@H]1CS[C@H]2CCC[C@H]2C1

conformer  shape                                                                                                                                                            ΔE (kJ/mol)
1          C9-C1-C2-O3 60°; C1-C2-O3-C4 -169°; C2-O3-C4-N5 -2°; C2-C1-C9-O10 59°; C1-C9-O10-C11 -160°; O10 on C11 axial; C15 on C14 axial; C17 on C18 equatorial            0.0
2          C9-C1-C2-O3 -65°; C1-C2-O3-C4 177°; C2-O3-C4-N5 1°; C2-C1-C9-O10 -60°; C1-C9-O10-C11 -86°; O10 on C11 equatorial; C15 on C14 equatorial; C17 on C18 axial        5.0
3          C9-C1-C2-O3 175°; C1-C2-O3-C4 82°; C2-O3-C4-N5 -179°; C2-C1-C9-O10 61°; C1-C9-O10-C11 -172°; O10 on C11 axial; C15 on C14 axial; C17 on C18 equatorial           6.7
4          C9-C1-C2-O3 -179°; C1-C2-O3-C4 180°; C2-O3-C4-N5 -179°; C2-C1-C9-O10 -178°; C1-C9-O10-C11 -180°; O10 on C11 equatorial; C15 on C14 equatorial; C17 on C18 axial  7.1
5          C9-C1-C2-O3 -69°; C1-C2-O3-C4 97°; C2-O3-C4-N5 0°; C2-C1-C9-O10 -178°; C1-C9-O10-C11 174°; O10 on C11 equatorial; C15 on C14 equatorial; C17 on C18 axial        10.0

## C(/CS[C@@H]1CCCCCS1)=N/c1cnnc2scnc12

conformer  shape                                                                       ΔE (kJ/mol)
1          N11-C1-C2-S3 65°; C1-C2-S3-C4 40°; C2-S3-C4-C5 -179°; C1-N11-C12-C13 81°    0.0
2          N11-C1-C2-S3 -121°; C1-C2-S3-C4 71°; C2-S3-C4-C5 58°; C1-N11-C12-C13 119°   1.7
3          N11-C1-C2-S3 46°; C1-C2-S3-C4 47°; C2-S3-C4-C5 -180°; C1-N11-C12-C13 -125°  2.9
4          N11-C1-C2-S3 127°; C1-C2-S3-C4 -93°; C2-S3-C4-C5 62°; C1-N11-C12-C13 -128°  3.5
5          N11-C1-C2-S3 62°; C1-C2-S3-C4 39°; C2-S3-C4-C5 178°; C1-N11-C12-C13 79°     3.8

## C(/CS[C@@H]1CCCCCS1)=N\c1cnnc2scnc12

conformer  shape                                                                        ΔE (kJ/mol)
1          N11-C1-C2-S3 -113°; C1-C2-S3-C4 65°; C2-S3-C4-C5 -165°; C1-N11-C12-C13 118°  0.0
2          N11-C1-C2-S3 -114°; C1-C2-S3-C4 61°; C2-S3-C4-C5 -174°; C1-N11-C12-C13 124°  8.1
3          N11-C1-C2-S3 116°; C1-C2-S3-C4 -58°; C2-S3-C4-C5 -56°; C1-N11-C12-C13 -130°  9.2
4          N11-C1-C2-S3 118°; C1-C2-S3-C4 -80°; C2-S3-C4-C5 81°; C1-N11-C12-C13 137°    14.4
5          N11-C1-C2-S3 106°; C1-C2-S3-C4 -68°; C2-S3-C4-C5 -77°; C1-N11-C12-C13 140°   19.8

## C(CSc1nnon1)C[C@@]12CCCS[C@@H]1CCN2

conformer  shape                                                                                                                                                   ΔE (kJ/mol)
1          C9-C1-C2-S3 173°; C1-C2-S3-C4 73°; C2-S3-C4-N5 10°; C2-C1-C9-C10 61°; C1-C9-C10-C11 45°; C9 on C10 axial; N18 on C10 equatorial; C16 on C15 axial       0.0
2          C9-C1-C2-S3 180°; C1-C2-S3-C4 -180°; C2-S3-C4-N5 -179°; C2-C1-C9-C10 172°; C1-C9-C10-C11 54°; C9 on C10 axial; N18 on C10 equatorial; C16 on C15 axial  1.8
3          C9-C1-C2-S3 -175°; C1-C2-S3-C4 -76°; C2-S3-C4-N5 -9°; C2-C1-C9-C10 -64°; C1-C9-C10-C11 -166°; C9 on C10 axial; N18 on C10 equatorial; C16 on C15 axial  3.4
4          C9-C1-C2-S3 178°; C1-C2-S3-C4 71°; C2-S3-C4-N5 20°; C2-C1-C9-C10 -172°; C1-C9-C10-C11 -174°; C9 on C10 axial; N18 on C10 equatorial; C16 on C15 axial   6.6
5          C9-C1-C2-S3 -175°; C1-C2-S3-C4 72°; C2-S3-C4-N5 15°; C2-C1-C9-C10 -64°; C1-C9-C10-C11 -169°; C9 on C10 axial; N18 on C10 equatorial; C16 on C15 axial   6.9

## C(CSc1nnon1)C[C@@]12CCCS[C@H]1CCN2

conformer  shape                                                                                                                                                      ΔE (kJ/mol)
1          C9-C1-C2-S3 172°; C1-C2-S3-C4 74°; C2-S3-C4-N5 9°; C2-C1-C9-C10 62°; C1-C9-C10-C11 47°; C9 on C10 axial; N18 on C10 equatorial; C16 on C15 equatorial      0.0
2          C9-C1-C2-S3 63°; C1-C2-S3-C4 175°; C2-S3-C4-N5 -179°; C2-C1-C9-C10 168°; C1-C9-C10-C11 55°; C9 on C10 axial; N18 on C10 equatorial; C16 on C15 equatorial  0.3
3          C9-C1-C2-S3 -64°; C1-C2-S3-C4 -76°; C2-S3-C4-N5 180°; C2-C1-C9-C10 169°; C1-C9-C10-C11 60°; C9 on C10 axial; N18 on C10 equatorial; C16 on C15 equatorial  2.2
4          C9-C1-C2-S3 -178°; C1-C2-S3-C4 73°; C2-S3-C4-N5 10°; C2-C1-C9-C10 170°; C1-C9-C10-C11 57°; C9 on C10 axial; N18 on C10 equatorial; C16 on C15 equatorial   5.5
5          C9-C1-C2-S3 63°; C1-C2-S3-C4 70°; C2-S3-C4-N5 19°; C2-C1-C9-C10 178°; C1-C9-C10-C11 56°; C9 on C10 axial; N18 on C10 equatorial; C16 on C15 equatorial     6.7